Reaction thermochemistry (calculated, isolated molecules, 298.15 K, ±3 kJ/mol)

| reaction | heat of reaction (kJ/mol) | Gibbs energy of reaction (kJ/mol) |
| --- | --- | --- |
| C=Cc1coc(C=C)n1 + water, O → C=Cc1nc(C(C)O)co1 | -40 | 6 |
| C=Cc1coc(C=O)n1 + hydrogen peroxide, OO → C=Cc1coc(C(=O)O)n1 + water, O | -357 | -351 |
| C=Cc1coc(CC)n1 + hydrogen chloride, Cl → CCc1nc(CCCl)co1 | -52 | -10 |
| C=Cc1coc(CN)n1 + chlorine, ClCl → C=Cc1nc(CN)oc1Cl + hydrogen chloride, Cl | -109 | -107 |
| C=Cc1coc(N)n1 + hydrogen chloride, Cl → CC(Cl)c1coc(N)n1 | -57 | -13 |
| C=Cc1coc(O)n1 + water, O → CC(O)c1coc(O)n1 | -37 | 8 |